## Conformers of CC(=O)O/C=C\C=N\N(C)C (calculated, gas phase, atoms numbered as in the SMILES, hydrogens last, from a machine-learned potential, ±0.4 kJ/mol)

{"conformer": "1", "shape": "C1-C2-O4-C5 180°; C2-O4-C5-C6 -180°; C5-C6-C7-N8 -180°; C7-N8-N9-C10 154°", "delta_e_kj_per_mol": 0.0}
{"conformer": "2", "shape": "C1-C2-O4-C5 179°; C2-O4-C5-C6 180°; C5-C6-C7-N8 -3°; C7-N8-N9-C10 154°", "delta_e_kj_per_mol": 18.1}
{"conformer": "3", "shape": "C1-C2-O4-C5 3°; C2-O4-C5-C6 -148°; C5-C6-C7-N8 -180°; C7-N8-N9-C10 17°", "delta_e_kj_per_mol": 25.0}